Calculated bonds broken and formed (isolated molecules, 298.15 K, bond dissociation enthalpies in kJ/mol, ±2 kJ/mol)

CC(=O)C=CC(C)(C)C + S (hydrogen sulfide) -> CC(=O)C=CS + CC(C)C (isobutane)
Broken: C-C in CC(=O)C=CC(C)(C)C 413, S-H in S (hydrogen sulfide) 380
Formed: C-S in CC(=O)C=CS 375, C-H in CC(C)C (isobutane) 405
ΔH = 793 - 780 = 13 kJ/mol

C#CCC(=O)NCSC + Cl (hydrogen chloride) -> C#CCC(=O)Cl + CSCN
Broken: C-N in C#CCC(=O)NCSC 418, Cl-H in Cl (hydrogen chloride) 431
Formed: C-Cl in C#CCC(=O)Cl 350, N-H in CSCN 421
ΔH = 849 - 771 = 78 kJ/mol

COS(=O)(=O)OCC1CO1 + OO (hydrogen peroxide) -> COS(=O)(=O)OCO + OC1CO1 (hydroxyoxirane)
Broken: C-C in COS(=O)(=O)OCC1CO1 407, O-O in OO (hydrogen peroxide) 210
Formed: C-O in COS(=O)(=O)OCO 429, C-O in OC1CO1 (hydroxyoxirane) 442
ΔH = 617 - 871 = -254 kJ/mol